Computed isomers (gas phase, 298.15 K, ±0.3 kcal/mol)

C17H21FN2O3S:

isomer	relative enthalpy (kcal/mol)
C=Cc1ccccc1/C=N\[C@H]1[C@@H](S(=O)(=O)CC(=O)CF)CCN1C	5.6
C=Cc1ccccc1/C=N\[C@H]1[C@H](S(=O)(=O)CC(=O)CF)CCN1C	2.9
C=Cc1ccccc1/C=N/[C@H]1[C@@H](S(=O)(=O)CC(=O)CF)CCN1C	0.6
C=Cc1ccccc1/C=N/[C@H]1[C@H](S(=O)(=O)CC(=O)CF)CCN1C	0.0

C6H6N2O:

isomer	relative enthalpy (kcal/mol)
CC(=O)/C=C\C=N/C#N	2.6
CC(=O)/C=C\C=N\C#N	1.8
CC(=O)/C=C/C=N\C#N	0.4
CC(=O)/C=C/C=N/C#N	0.0

C15H17N3O4S:

isomer	relative enthalpy (kcal/mol)
O=C(O)N1CO[C@H](O)C[C@@H](CSc2ncnc3ccccc23)C1	1.6
O=C(O)N1CO[C@H](O)C[C@H](CSc2ncnc3ccccc23)C1	0.0